Acidities (computed, gas phase, 298.15 K, machine-learned potential, ±2 kJ/mol)

**CCNC(=O)C(N)C(C)C**

ion formed             atom  deprotonation enthalpy (kJ/mol)
CC[N-]C(=O)C(N)C(C)C   N     1490.7
CCNC(=O)C([NH-])C(C)C  N     1575.4
CCNC(=O)[C-](N)C(C)C   C     1579.2

**NC(=O)c1ccccc1Cl**

ion formed            atom  deprotonation enthalpy (kJ/mol)
[NH-]C(=O)c1ccccc1Cl  N     1481.5

**N#Cc1cscc1C(N)=O**

ion formed            atom  deprotonation enthalpy (kJ/mol)
N#Cc1cscc1C([NH-])=O  N     1458.9

**CC(=O)Nc1ccc2ccc(S(C)(=O)=O)nc2c1**

ion formed                              atom  deprotonation enthalpy (kJ/mol)
CC(=O)[N-]c1ccc2ccc(S(C)(=O)=O)nc2c1    N     1403.3
[CH2-]C(=O)Nc1ccc2ccc(S(C)(=O)=O)nc2c1  C     1482.7
[CH2-]S(=O)(=O)c1ccc2ccc(NC(C)=O)cc2n1  C     1507.2

**COC(=O)CNC(=O)c1cccc(N(C)C)c1**

ion formed                         atom  deprotonation enthalpy (kJ/mol)
COC(=O)C[N-]C(=O)c1cccc(N(C)C)c1   N     1469.6
COC(=O)[CH-]NC(=O)c1cccc(N(C)C)c1  C     1497.9

**CC(=O)OC1CC(N)OC1=O**

ion formed                atom  deprotonation enthalpy (kJ/mol)
[CH2-]C(=O)OC1CC(N)OC1=O  C     1497.6
CC(=O)O[C-]1CC(N)OC1=O    C     1520.7

**N#CCCC[N+](=O)[O-]**

ion formed              atom  deprotonation enthalpy (kJ/mol)
N#CCC[CH-][N+](=O)[O-]  C     1436.6
N#C[CH-]CC[N+](=O)[O-]  C     1504.3

**CC(=O)COC(=O)C(O)C(C)(C)C**

ion formed                      atom  deprotonation enthalpy (kJ/mol)
CC(=O)[CH-]OC(=O)C(O)C(C)(C)C   C     1474.0
[CH2-]C(=O)COC(=O)C(O)C(C)(C)C  C     1488.3
CC(=O)COC(=O)C([O-])C(C)(C)C    O     1489.4
CC(=O)COC(=O)[C-](O)C(C)(C)C    C     1511.9

**Nc1cc2ccccc2o1**

ion formed          atom  deprotonation enthalpy (kJ/mol)
[NH-]c1cc2ccccc2o1  N     1469.0

**CC(=O)OC1CCCC(C(=O)O)O1**

ion formed                    atom  deprotonation enthalpy (kJ/mol)
CC(=O)OC1CCCC(C(=O)[O-])O1    O     1421.3
[CH2-]C(=O)OC1CCCC(C(=O)O)O1  C     1472.4
CC(=O)OC1CCC[C-](C(=O)O)O1    C     1519.4